**Bond dissociation enthalpies of CC1CCCCC1 (calculated, isolated molecules, 298.15 K, from a machine-learned potential, ±0.019 eV)**

bond: radicals formed, bond dissociation enthalpy (eV)
C-C: [CH3] + [CH]1CCCCC1, 3.873
C-H: C[C]1CCCCC1 + [H], 4.217
C-H: CC1C[CH]CCC1 + [H], 4.290
C-H: CC1CC[CH]CC1 + [H], 4.294
C-H: CC1[CH]CCCC1 + [H], 4.304
C-H: [CH2]C1CCCCC1 + [H], 4.410